# Calculated conformers (gas phase, atoms numbered as in the SMILES, hydrogens last, ±0.4 kJ/mol)

## OCC/C=C/[C@H](O)CCO

| conformer | shape | energy above the lowest (kJ/mol) |
| --- | --- | --- |
| 1 | H11-O1-C2-C3 178°; O1-C2-C3-C4 176°; C2-C3-C4-C5 115°; C4-C5-C6-O7 -117°; C5-C6-O7-H19 54°; hydrogen bond O10-H···O7 1.99 Å | 0.00 |
| 2 | H11-O1-C2-C3 -47°; O1-C2-C3-C4 64°; C2-C3-C4-C5 -109°; C4-C5-C6-O7 -125°; C5-C6-O7-H19 63° | 1.91 |
| 3 | H11-O1-C2-C3 -177°; O1-C2-C3-C4 -68°; C2-C3-C4-C5 -1°; C4-C5-C6-O7 -118°; C5-C6-O7-H19 49°; hydrogen bond O10-H···O7 1.99 Å | 2.42 |
| 4 | H11-O1-C2-C3 -180°; O1-C2-C3-C4 62°; C2-C3-C4-C5 119°; C4-C5-C6-O7 9°; C5-C6-O7-H19 50°; hydrogen bond O10-H···O7 2.00 Å | 3.10 |
| 5 | H11-O1-C2-C3 -69°; O1-C2-C3-C4 65°; C2-C3-C4-C5 117°; C4-C5-C6-O7 14°; C5-C6-O7-H19 62°; hydrogen bond O10-H···O7 2.00 Å | 4.53 |

## NS(=O)(=O)[C@H]1[C@H](O)[C@H]1OCCNO

| conformer | shape | energy above the lowest (kJ/mol) |
| --- | --- | --- |
| 1 | H14-N1-S2-O3 124°; N1-S2-C5-C6 -164°; C5-C6-O7-H18 81°; C6-C8-O9-C10 176°; C8-O9-C10-C11 -78°; hydrogen bond N1-H···O13 1.93 Å; hydrogen bond N12-H···O3 2.13 Å | 0.00 |
| 2 | H14-N1-S2-O3 -37°; N1-S2-C5-C6 -142°; C5-C6-O7-H18 -158°; C6-C8-O9-C10 165°; C8-O9-C10-C11 -157° | 5.05 |
| 3 | H14-N1-S2-O3 132°; N1-S2-C5-C6 94°; C5-C6-O7-H18 82°; C6-C8-O9-C10 -74°; C8-O9-C10-C11 148°; hydrogen bond N12-H···O4 2.14 Å | 7.18 |
| 4 | H14-N1-S2-O3 89°; N1-S2-C5-C6 -131°; C5-C6-O7-H18 85°; C6-C8-O9-C10 -86°; C8-O9-C10-C11 66°; hydrogen bond O13-H···O3 2.05 Å | 8.51 |
| 5 | H14-N1-S2-O3 97°; N1-S2-C5-C6 -132°; C5-C6-O7-H18 -157°; C6-C8-O9-C10 -77°; C8-O9-C10-C11 155°; hydrogen bond N12-H···O3 2.20 Å | 10.18 |

## NS(=O)(=O)[C@H]1[C@H](O)[C@@H]1OCCNO

| conformer | shape | energy above the lowest (kJ/mol) |
| --- | --- | --- |
| 1 | H14-N1-S2-O3 127°; N1-S2-C5-C6 -144°; C5-C6-O7-H18 -73°; C6-C8-O9-C10 -138°; C8-O9-C10-C11 -74°; hydrogen bond O7-H···O9 2.11 Å | 0.00 |
| 2 | H14-N1-S2-O3 -7°; N1-S2-C5-C6 -153°; C5-C6-O7-H18 -106°; C6-C8-O9-C10 105°; C8-O9-C10-C11 -65° | 2.13 |
| 3 | H14-N1-S2-O3 127°; N1-S2-C5-C6 -37°; C5-C6-O7-H18 -137°; C6-C8-O9-C10 90°; C8-O9-C10-C11 -146°; hydrogen bond O7-H···O13 1.90 Å | 6.54 |
| 4 | H14-N1-S2-O3 138°; N1-S2-C5-C6 85°; C5-C6-O7-H18 -66°; C6-C8-O9-C10 87°; C8-O9-C10-C11 -145° | 8.51 |
| 5 | H14-N1-S2-O3 140°; N1-S2-C5-C6 88°; C5-C6-O7-H18 -80°; C6-C8-O9-C10 -165°; C8-O9-C10-C11 76°; hydrogen bond O7-H···O9 2.15 Å | 9.67 |

## NS(=O)(=O)[C@H]1[C@@H](O)[C@H]1OCCNO

| conformer | shape | energy above the lowest (kJ/mol) |
| --- | --- | --- |
| 1 | H14-N1-S2-O3 151°; N1-S2-C5-C6 -24°; C5-C6-O7-H18 25°; C6-C8-O9-C10 166°; C8-O9-C10-C11 -165°; hydrogen bond O13-H···O4 1.89 Å | 0.00 |
| 2 | H14-N1-S2-O3 -140°; N1-S2-C5-C6 -149°; C5-C6-O7-H18 27°; C6-C8-O9-C10 164°; C8-O9-C10-C11 -167°; hydrogen bond N1-H···O13 1.91 Å; hydrogen bond O7-H···O4 1.96 Å; hydrogen bond N12-H···O4 2.23 Å | 9.85 |
| 3 | H14-N1-S2-O3 170°; N1-S2-C5-C6 -124°; C5-C6-O7-H18 23°; C6-C8-O9-C10 -74°; C8-O9-C10-C11 164°; hydrogen bond N1-H···O9 2.20 Å; hydrogen bond O7-H···O3 1.95 Å; hydrogen bond N12-H···O3 2.27 Å | 17.38 |
| 4 | H14-N1-S2-O3 -36°; N1-S2-C5-C6 -122°; C5-C6-O7-H18 47°; C6-C8-O9-C10 -77°; C8-O9-C10-C11 150°; hydrogen bond O13-H···O3 1.80 Å | 17.83 |
| 5 | H14-N1-S2-O3 -104°; N1-S2-C5-C6 77°; C5-C6-O7-H18 47°; C6-C8-O9-C10 150°; C8-O9-C10-C11 -179°; hydrogen bond O7-H···O3 2.15 Å | 26.22 |

## COC(=O)/C=C\C[SiH3]

| conformer | shape | energy above the lowest (kJ/mol) |
| --- | --- | --- |
| 1 | C1-O2-C3-O4 0°; O2-C3-C5-C6 176°; C5-C6-C7-Si8 90° | 0.00 |
| 2 | C1-O2-C3-O4 1°; O2-C3-C5-C6 -3°; C5-C6-C7-Si8 90° | 7.67 |

## N#Cc1ccc(OC=O)c(/C=N/O)c1

| conformer | shape | energy above the lowest (kJ/mol) |
| --- | --- | --- |
| 1 | C5-C6-O7-C8 -57°; C6-O7-C8-O9 -1°; C6-C10-C11-N12 -175°; C11-N12-O13-H19 -180° | 0.00 |
| 2 | C5-C6-O7-C8 -106°; C6-O7-C8-O9 6°; C6-C10-C11-N12 -5°; C11-N12-O13-H19 179° | 2.95 |
| 3 | C5-C6-O7-C8 54°; C6-O7-C8-O9 -175°; C6-C10-C11-N12 175°; C11-N12-O13-H19 180° | 9.34 |
| 4 | C5-C6-O7-C8 -111°; C6-O7-C8-O9 179°; C6-C10-C11-N12 -14°; C11-N12-O13-H19 -179° | 13.17 |